**Deprotonation enthalpies (calculated, isolated molecules, 298.15 K, from a machine-learned potential, ±1.8 kJ/mol)**

NCS

ion formed: atom, deprotonation enthalpy (kJ/mol)
- NC[S-]: S, 1471

O=CC1CC(C(=O)O)C1

- O=CC1CC(C(=O)[O-])C1: O, 1417
- O=C[C-]1CC(C(=O)O)C1: C, 1516
- O=CC1C[C-](C(=O)O)C1: C, 1518

C#CCC=COCBr

- [C-]#CCC=COCBr: C, 1567

N#CCOCO

- N#CCOC[O-]: O, 1475
- N#C[CH-]OCO: C, 1541